## Bond lengths and angles of CO[C@@H]1CC[C@@H](C[C@H](S)Cc2cccc3c2NCN3)[C@@H]1C, calculated (gas phase, atoms numbered as in the SMILES, hydrogens last)

bond     length (Å)
C1-O2    1.409
O2-C3    1.409
C3-C4    1.517
C4-C5    1.523
C5-C6    1.540
C6-C7    1.525
C7-C8    1.526
C8-S9    1.825
C8-C10   1.538
C10-C11  1.504
C11:C12  1.404
C12:C13  1.388
C13:C14  1.400
C14:C15  1.378
C15:C16  1.398
C16-N17  1.405
N17-C18  1.474
C18-N19  1.465
C6-C20   1.554
C20-C21  1.524
C20-C3   1.550
C16:C11  1.389
N19-C15  1.426

angle       value (degrees)
C1-O2-C3    112.3
O2-C3-C4    111.0
O2-C3-C20   115.1
C4-C3-C20   104.5
C3-C4-C5    101.7
C4-C5-C6    104.1
C5-C6-C7    112.1
C5-C6-C20   105.9
C7-C6-C20   114.2
C6-C7-C8    114.6
C7-C8-S9    110.2
C7-C8-C10   114.2
S9-C8-C10   112.2
C8-C10-C11  114.8